## Calculated vibrations of C1CCC[C@@H]2[C@H](CC1)CCCCN2C[C@@H]1CCC[C@@H]2SCN[C@H]12, C20H36N2S (isolated molecules, harmonic)

Harmonic vibrations (cm^-1): 26, 39, 44, 59, 78, 87, 112, 132, 157, 173, 182, 216, 220, 232, 255, 271, 282, 299, 310, 321, 322, 348, 360, 369, 391, 417, 432, 468, 493, 501, 514, 533, 562, 566, 598, 614, 645, 714, 722, 758, 764, 782, 803, 812, 821, 854, 855, 863, 884, 888, 895, 920, 937, 940, 950, 965, 970, 977, 981, 1001, 1016, 1021, 1034, 1043, 1052, 1063, 1076, 1092, 1098, 1110, 1118, 1125, 1128, 1130, 1139, 1149, 1154, 1164, 1168, 1183, 1185, 1203, 1216, 1224, 1231, 1249, 1252, 1264, 1269, 1271, 1287, 1293, 1294, 1306, 1310, 1318, 1323, 1336, 1348, 1352, 1357, 1364, 1371, 1373, 1376, 1378, 1382, 1385, 1387, 1389, 1395, 1397, 1400, 1403, 1406, 1410, 1416, 1419, 1442, 1445, 1481, 1484, 1487, 1489, 1491, 1492, 1495, 1499, 1500, 1506, 1507, 1513, 1515, 1519, 1525, 2938, 2950, 2989, 2990, 2997, 3010, 3013, 3015, 3016, 3018, 3022, 3026, 3027, 3028, 3034, 3041, 3042, 3045, 3046, 3054, 3058, 3059, 3060, 3065, 3068, 3070, 3072, 3073, 3075, 3078, 3089, 3090, 3097, 3098, 3104, 3488
Zero-point energy: 14.855 eV
Entropy at 298.15 K (vibrations below 60 cm^-1 counted as 60): 632.4 J/(mol K)
Rotational constants (GHz): 0.340, 0.167, 0.147